Conformers, computed (gas phase, atoms numbered as in the SMILES, hydrogens last, from a machine-learned potential, ±0.1 kcal/mol)

C1CSC[C@H]2CCN[C@H]2C1:

conformer: shape | ΔE (kcal/mol)
1: differs in other angles | 0.00
2: differs in other angles | 1.92
3: differs in other angles | 4.04

C1CSC[C@H]2CCN[C@@H]2C1:

1: differs in other angles | 0.00
2: differs in other angles | 2.09
3: differs in other angles | 4.15

O=C(CCl)/N=C/C(F)F:

1: O1-C2-C3-Cl4 -125°; O1-C2-N5-C6 71°; N5-C6-C7-F8 -120° | 0.00
2: O1-C2-C3-Cl4 -100°; O1-C2-N5-C6 -48°; N5-C6-C7-F8 -126° | 1.78
3: O1-C2-C3-Cl4 -125°; O1-C2-N5-C6 69°; N5-C6-C7-F8 23° | 1.86

C[S@](=O)/C=C/[C@H]1CO1:

1: C1-S2-C4-C5 118°; C4-C5-C6-C7 -70° | 0.00
2: C1-S2-C4-C5 119°; C4-C5-C6-C7 151° | 0.57
3: C1-S2-C4-C5 -121°; C4-C5-C6-C7 151° | 1.95
4: C1-S2-C4-C5 -123°; C4-C5-C6-C7 -71° | 2.48